A relaxed molecule: computed positions (Å); atoms in the order of the SMILES, hydrogens last

O1: at (2.03, -1.85, -0.38)
C2: at (0.88, -1.85, -0.76)
O3: at (0.50, -2.49, -1.89)
C4: at (-0.28, -1.23, -0.04)
C5: at (-0.69, -2.17, 1.10)
C6: at (-1.94, -1.66, 1.79)
C7: at (-1.83, -0.19, 2.10)
C8: at (-0.90, 0.60, 1.55)
C9: at (0.08, 0.16, 0.51)
C10: at (0.14, 1.19, -0.61)
C11: at (1.24, 1.10, -1.70)
C12: at (1.30, 2.64, -1.69)
C13: at (0.66, 2.61, -0.28)
H14: at (1.29, -2.90, -2.25)
H15: at (-1.11, -1.14, -0.74)
H16: at (0.14, -2.22, 1.82)
H17: at (-0.85, -3.18, 0.72)
H18: at (-2.11, -2.21, 2.72)
H19: at (-2.82, -1.84, 1.17)
H20: at (-2.53, 0.23, 2.81)
H21: at (-0.86, 1.64, 1.84)
H22: at (1.08, 0.09, 0.96)
H23: at (-0.84, 1.26, -1.09)
H24: at (1.00, 0.60, -2.63)
H25: at (2.16, 0.67, -1.28)
H26: at (2.28, 3.12, -1.79)
H27: at (0.62, 3.07, -2.42)
H28: at (-0.07, 3.38, -0.03)
H29: at (1.42, 2.57, 0.50)

Bonds of each atom but hydrogen, with their lengths:
O1: C2 1.21
C2: O1 1.21, O3 1.35, C4 1.50
O3: C2 1.35, H14 0.96
C4: C2 1.50, C5 1.53, C9 1.54, H15 1.09
C5: C4 1.53, C6 1.52, H16 1.10, H17 1.09
C6: C5 1.52, C7 1.51, H18 1.09, H19 1.09
C7: C6 1.51, C8 1.34, H20 1.08
C8: C7 1.34, C9 1.50, H21 1.08
C9: C4 1.54, C8 1.50, C10 1.52, H22 1.10
C10: C9 1.52, C11 1.55, C13 1.55, H23 1.09
C11: C10 1.55, C12 1.54, H24 1.08, H25 1.10
C12: C11 1.54, C13 1.55, H26 1.10, H27 1.09
C13: C10 1.55, C12 1.55, H28 1.09, H29 1.09

Double bonds: O1=C2, C7=C8

SMILES: O=C(O)[C@H]1CCC=C[C@@H]1C1CCC1